Electron affinities of radicals (computed, gas phase, 298.15 K, ±2 kJ/mol)

| radical | anion | electron affinity (kJ/mol) |
| --- | --- | --- |
| CC(C)(C)c1cccc([N]CO)c1 | CC(C)(C)c1cccc([N-]CO)c1 | 185 |
| CC(C)(C)c1cccc(NC[O])c1 | CC(C)(C)c1cccc(NC[O-])c1 | 236 |
| CN([CH]S(C)=O)[N+](=O)[O-] | CN([CH-]S(C)=O)[N+](=O)[O-] | 214 |
| [CH2]S(=O)CN(C)[N+](=O)[O-] | [CH2-]S(=O)CN(C)[N+](=O)[O-] | 221 |
| [CH2]C(=O)OC1CC1C=O | [CH2-]C(=O)OC1CC1C=O | 205 |
| CC(=O)OC1C[C]1C=O | CC(=O)OC1C[C-]1C=O | 231 |
| [NH]c1c[nH]c(O)c1 | [NH-]c1c[nH]c(O)c1 | 72 |
| NC1=C[N]C(O)=C1 | Nc1c[n-]c(O)c1 | 141 |
| Nc1c[nH]c([O])c1 | Nc1c[nH]c([O-])c1 | 124 |
| [O]C(=O)C1CCN(C2CC2)C(=O)C1 | O=C([O-])C1CCN(C2CC2)C(=O)C1 | 361 |
| O=C(O)[C]1CCN(C2CC2)C(=O)C1 | O=C(O)[C-]1CCN(C2CC2)C(=O)C1 | 186 |
| O=C(O)C1[CH]C(=O)N(C2CC2)CC1 | O=C(O)C1[CH-]C(=O)N(C2CC2)CC1 | 200 |
| O=C([N]C1CCCNC1)c1ccc(S)c(C#CCO)c1 | O=C([N-]C1CCCNC1)c1ccc(S)c(C#CCO)c1 | 310 |
| O=C(NC1CCC[N]C1)c1ccc(S)c(C#CCO)c1 | O=C(NC1CCC[N-]C1)c1ccc(S)c(C#CCO)c1 | 133 |
| O=C(NC1CCCNC1)c1ccc([S])c(C#CCO)c1 | O=C(NC1CCCNC1)c1ccc([S-])c(C#CCO)c1 | 297 |
| [O]CC#Cc1cc(C(=O)NC2CCCNC2)ccc1S | O=C(NC1CCCNC1)c1ccc(S)c(C#CC[O-])c1 | 243 |
| N#Cc1cccc(CN)c1[O] | N#Cc1cccc(CN)c1[O-] | 308 |
| [C]#Cc1cccc2ccc(C)cc12 | [C-]#Cc1cccc2ccc(C)cc12 | 309 |